Vibrations (calculated, gas phase, harmonic)

C[C@H]1CCN[C@]1(F)/C=N/O, C6H11FN2O:

Vibrational wavenumbers, cm⁻¹: 76, 81, 163, 188, 214, 225, 265, 291, 396, 410, 417, 434, 497, 523, 572, 630, 756, 812, 868, 930, 944, 954, 975, 984, 1006, 1084, 1101, 1144, 1157, 1188, 1234, 1241, 1274, 1284, 1319, 1345, 1374, 1391, 1421, 1444, 1494, 1501, 1504, 1511, 1538, 1704, 3008, 3023, 3044, 3060, 3092, 3113, 3122, 3137, 3148, 3606, 3840
Zero-point energy: 110.2 kcal/mol
Entropy at 298.15 K (vibrations below 60 cm^-1 counted as 60): 409.6 J/(mol K)
Rotational constants (GHz): 2.031, 0.943, 0.815

C[C@H]1CCN[C@]1(F)/C=N\O, C6H11FN2O:

Vibrational wavenumbers, cm⁻¹: 72, 93, 121, 186, 226, 246, 257, 339, 361, 446, 516, 544, 596, 635, 712, 779, 822, 834, 856, 870, 919, 953, 968, 975, 988, 1066, 1098, 1142, 1155, 1198, 1236, 1256, 1279, 1311, 1339, 1360, 1364, 1392, 1421, 1452, 1502, 1508, 1512, 1536, 1550, 1657, 3046, 3051, 3060, 3075, 3101, 3120, 3130, 3134, 3196, 3426, 3562
Zero-point energy: 110.9 kcal/mol
Entropy at 298.15 K (vibrations below 60 cm^-1 counted as 60): 402.2 J/(mol K)
Rotational constants (GHz): 1.822, 1.173, 1.016